Conformers (computed, isolated molecules, atoms numbered as in the SMILES, hydrogens last, from a machine-learned potential, ±0.4 kJ/mol)

**N#CN1CC[C@@H](F)CC1=O**

conformer,shape,ΔE (kJ/mol)
1,differs in other angles,0.0
2,differs in other angles,3.7
3,differs in other angles,12.4

**N#CN1CC[C@@H](S)CC1=O**

conformer,shape,ΔE (kJ/mol)
1,C5-C6-S7-H16 62°,0.0
2,C5-C6-S7-H16 178°,0.8
3,C5-C6-S7-H16 77°,0.9
4,C5-C6-S7-H16 -65°,1.0
5,C5-C6-S7-H16 -57°,1.4

**NC(=O)[C@@H]1CCN(C(N)=O)C(=O)C1**

conformer,shape,ΔE (kJ/mol)
1,H14-N1-C2-O3 1°; N1-C2-C4-C5 -108°; C6-N7-C8-N9 -178°; N7-C8-N9-H21 -7°; hydrogen bond N9-H···O12 1.82 Å,0.0
2,H14-N1-C2-O3 173°; N1-C2-C4-C5 -79°; C6-N7-C8-N9 -180°; N7-C8-N9-H21 175°; hydrogen bond N9-H···O12 1.81 Å,1.3
3,H14-N1-C2-O3 2°; N1-C2-C4-C5 106°; C6-N7-C8-N9 -177°; N7-C8-N9-H21 4°; hydrogen bond N9-H···O12 1.86 Å,2.4
4,H14-N1-C2-O3 178°; N1-C2-C4-C5 -143°; C6-N7-C8-N9 -180°; N7-C8-N9-H21 5°; hydrogen bond N9-H···O12 1.85 Å,6.7